# Computed geometry of CO[C@@]1(NN)CC[C@@H]2CCSC[C@H]21, C9H18N2OS (isolated molecules, Å, at the energy minimum)

Rotational constants (GHz): 1.122, 0.524, 0.438

31
CO[C@@]1(NN)CC[C@@H]2CCSC[C@H]21
H -0.552 1.110 -2.106
H 1.628 0.630 -0.800
H -2.988 -0.287 -0.453
H 0.162 -1.837 -1.813
C 0.755 0.283 1.712
H 0.012 0.317 2.507
C -2.237 2.283 -0.266
H -1.657 -0.261 -2.264
H -0.015 -1.424 0.693
H 1.073 1.304 1.507
H -2.312 0.403 1.871
O -1.128 1.570 0.243
H 3.585 0.256 0.719
C 0.446 -0.784 -1.877
H 0.966 -0.630 -2.823
S 2.138 -0.675 2.387
H -2.122 3.312 0.060
C 2.469 -1.273 -0.320
H -3.182 1.894 0.124
C 0.228 -0.384 0.454
H 2.135 -2.298 -0.139
N -2.204 -0.570 0.119
C 3.189 -0.743 0.916
C -0.785 0.114 -1.729
H 3.172 -1.296 -1.158
C -1.035 0.214 -0.208
H -2.270 2.260 -1.358
H 4.026 -1.383 1.192
N -2.619 -0.483 1.478
C 1.275 -0.401 -0.660
H -2.154 -1.222 1.988